Electron affinities of radicals (computed, isolated molecules, 298.15 K, from a machine-learned potential, ±0.4 kcal/mol)

radical	anion	electron affinity (kcal/mol)
CC(O[O])C1CC1	CC(O[O-])C1CC1	29.7